**Enthalpies of homolysis of C=CC(=O)OCO, calculated (isolated molecules, 298.15 K, ±1.8 kJ/mol)**

bond: radicals formed | enthalpy of homolysis (kJ/mol)
C-C: vinyl radical, [CH]=C + O=[C]OCO | 443
C-O: C=C[C]=O + [O]CO | 413
C-O: C=CC([O])=O + [CH2]O | 391
C-O: [CH2]OC(=O)C=C + hydroxyl radical, [OH] | 419
C-H: [CH]=CC(=O)OCO + hydrogen atom, [H] | 470
C-H: C=[C]C(=O)OCO + hydrogen atom, [H] | 471
C-H: C=CC(=O)O[CH]O + hydrogen atom, [H] | 409
O-H: C=CC(=O)OC[O] + hydrogen atom, [H] | 450